Calculated geometry and vibrations (gas phase, Å, at the energy minimum)

O=S(=O)(Nc1cncc2cccc(F)c12)c1cccc(O)c1, C15H11FN2O3S:

33
C15H11FN2O3S
O -2.3088 1.8803 2.6994
S -2.0922 0.6936 1.9428
O -3.0113 -0.3938 1.9519
N -0.6280 0.1167 2.4743
C -0.0044 -0.8996 1.7038
C -0.5599 -2.1574 1.7057
N -0.1233 -3.1827 0.9328
C 0.9083 -2.9584 0.1566
C 1.5977 -1.7222 0.0809
C 2.7065 -1.5554 -0.7804
C 3.3461 -0.3471 -0.8569
C 2.9081 0.7343 -0.0654
C 1.8430 0.5686 0.7701
F 1.4759 1.6180 1.5363
C 1.1307 -0.6485 0.8809
C -1.7909 1.1184 0.2592
C -1.2835 2.3739 -0.0498
C -0.9502 2.6435 -1.3735
C -1.1118 1.6782 -2.3580
C -1.6268 0.4274 -2.0266
O -1.7682 -0.4768 -3.0325
C -1.9745 0.1385 -0.7127
H -0.0315 0.9014 2.6950
H -1.4142 -2.3532 2.3369
H 1.2488 -3.7825 -0.4605
H 3.0344 -2.3964 -1.3754
H 4.1913 -0.2129 -1.5156
H 3.4018 1.6940 -0.0991
H -1.1633 3.1145 0.7265
H -0.5619 3.6156 -1.6412
H -0.8527 1.8788 -3.3873
H -2.1485 -1.2851 -2.6805
H -2.3867 -0.8236 -0.4374

Frequencies (harmonic, cm-1): 16, 21, 42, 69, 85, 126, 163, 170, 223, 234, 255, 264, 282, 310, 323, 361, 362, 378, 451, 464, 467, 473, 490, 504, 532, 537, 549, 571, 593, 606, 632, 648, 653, 696, 714, 737, 774, 794, 806, 812, 840, 878, 884, 905, 916, 920, 932, 969, 989, 996, 1013, 1054, 1069, 1094, 1116, 1121, 1162, 1177, 1182, 1204, 1206, 1239, 1258, 1289, 1314, 1339, 1346, 1352, 1369, 1408, 1418, 1430, 1470, 1481, 1495, 1527, 1541, 1612, 1639, 1642, 1651, 1677, 3155, 3186, 3191, 3195, 3207, 3211, 3213, 3219, 3220, 3582, 3834
Zero-point energy: 631 kJ/mol
Entropy at 298.15 K (vibrations below 60 cm^-1 counted as 60): 558.7 J/(mol K)
Rotational constants (GHz): 0.350, 0.273, 0.244

O=S(=O)(Nc1cncc2nnccc12)c1ccc2ocnc2c1, C14H9N5O3S:

32
C14H9N5O3S
O -1.4354 -3.1777 -0.0094
S -0.4760 -2.1446 -0.2060
O 0.8435 -2.4034 -0.6761
N -1.1784 -1.1214 -1.3127
C -0.5548 0.1308 -1.5750
C -0.9858 1.2805 -0.9630
N -0.4580 2.5150 -1.1833
C 0.5434 2.6030 -2.0225
C 1.0758 1.4848 -2.7174
N 2.1075 1.7166 -3.5763
N 2.6085 0.7270 -4.2518
C 2.0921 -0.5253 -4.0989
C 1.0634 -0.8415 -3.2516
C 0.5157 0.2134 -2.5037
C -0.3431 -1.2009 1.2731
C 0.8152 -0.4337 1.4747
C 0.9413 0.3815 2.5911
C -0.1348 0.3745 3.4602
O -0.2794 1.0681 4.6244
C -1.5105 0.6838 5.0735
N -2.1529 -0.1573 4.3459
C -1.2860 -0.3874 3.2744
C -1.4154 -1.2027 2.1582
H -2.1713 -1.0559 -1.1273
H -1.8023 1.2374 -0.2516
H 0.9841 3.5760 -2.1990
H 2.5717 -1.2749 -4.7102
H 0.6987 -1.8514 -3.1511
H 1.6156 -0.4991 0.7525
H 1.8230 0.9776 2.7679
H -1.8292 1.1264 6.0008
H -2.2862 -1.8190 1.9900

Frequencies (harmonic, cm-1): 14, 26, 39, 74, 92, 145, 157, 174, 191, 233, 245, 272, 280, 324, 360, 386, 400, 427, 456, 470, 476, 517, 520, 540, 556, 580, 594, 615, 642, 654, 662, 689, 732, 755, 776, 808, 808, 832, 835, 858, 879, 891, 921, 922, 928, 934, 937, 973, 977, 1001, 1035, 1074, 1088, 1106, 1138, 1139, 1168, 1183, 1207, 1211, 1264, 1288, 1290, 1303, 1320, 1327, 1353, 1376, 1407, 1428, 1440, 1458, 1464, 1495, 1529, 1564, 1572, 1626, 1644, 1652, 1658, 3166, 3185, 3210, 3211, 3218, 3228, 3235, 3280, 3552
Zero-point energy: 590 kJ/mol
Entropy at 298.15 K (vibrations below 60 cm^-1 counted as 60): 552.2 J/(mol K)
Rotational constants (GHz): 0.485, 0.167, 0.141

O=S(=O)(Nc1cnccc1/C=N/O)c1cc(CO)ncn1, C11H11N5O4S:

32
C11H11N5O4S
O 0.2340 0.9432 -2.9995
S -0.2121 1.6209 -1.8294
O -0.4086 3.0279 -1.8058
N -1.6219 0.9695 -1.3147
C -1.7294 -0.3992 -0.9830
C -1.2833 -1.3910 -1.8618
N -1.3506 -2.6955 -1.6021
C -1.8974 -3.0693 -0.4429
C -2.3940 -2.1666 0.4818
C -2.3168 -0.7962 0.2291
C -2.8435 0.1106 1.2470
N -2.9427 1.3702 1.0502
O -3.4563 2.0127 2.1655
C 0.9436 1.1839 -0.5380
C 2.1137 0.5240 -0.8398
C 2.9385 0.2247 0.2477
C 4.2495 -0.4947 0.0772
O 4.8778 -0.7606 1.2985
N 2.5992 0.5612 1.4878
C 1.4330 1.1949 1.6525
N 0.5750 1.5253 0.6985
H -2.0666 1.5816 -0.6297
H -0.8552 -1.1026 -2.8105
H -1.9457 -4.1331 -0.2550
H -2.8390 -2.5183 1.4024
H -3.1601 -0.3153 2.1955
H -3.4590 2.9372 1.9035
H 2.3609 0.2514 -1.8550
H 4.8951 0.1199 -0.5582
H 4.0636 -1.4297 -0.4580
H 4.3340 -0.3458 1.9809
H 1.1642 1.4588 2.6659

Frequencies (harmonic, cm-1): 12, 18, 33, 44, 79, 98, 119, 137, 168, 178, 187, 206, 244, 259, 273, 306, 323, 350, 377, 397, 402, 421, 437, 463, 479, 484, 543, 582, 589, 612, 645, 653, 661, 735, 767, 776, 781, 842, 854, 872, 896, 902, 948, 959, 966, 988, 991, 1008, 1027, 1037, 1091, 1112, 1131, 1186, 1196, 1211, 1234, 1244, 1269, 1272, 1277, 1303, 1311, 1336, 1341, 1363, 1410, 1435, 1462, 1468, 1489, 1492, 1508, 1537, 1592, 1604, 1627, 1643, 1680, 3014, 3048, 3131, 3183, 3199, 3201, 3216, 3218, 3393, 3722, 3826
Zero-point energy: 611 kJ/mol
Entropy at 298.15 K (vibrations below 60 cm^-1 counted as 60): 584.7 J/(mol K)
Rotational constants (GHz): 0.361, 0.215, 0.206